Relaxed molecules: calculated positions (Å); atoms in the order of the SMILES, hydrogens last

## C=C(CF)CO/C=C/c1ccc(OC)cc1

{"atoms": ["C", "C", "C", "F", "C", "O", "C", "C", "C", "C", "C", "C", "O", "C", "C", "C", "H", "H", "H", "H", "H", "H", "H", "H", "H", "H", "H", "H", "H", "H", "H"],
 "positions": [[-1.957, 2.664, 4.391], [-0.822, 2.098, 3.985], [0.34, 1.921, 4.908], [1.451, 2.585, 4.391], [-0.636, 1.609, 2.583], [-0.345, 0.218, 2.648], [-0.14, -0.402, 1.46], [-0.169, 0.148, 0.239], [0.048, -0.61, -0.999], [-0.118, -2.001, -1.085], [0.111, -2.679, -2.267], [0.503, -1.985, -3.415], [0.694, -2.741, -4.529], [1.088, -2.057, -5.702], [0.657, -0.604, -3.359], [0.427, 0.063, -2.157], [-2.063, 3.047, 5.397], [-2.806, 2.756, 3.728], [0.612, 0.87, 4.997], [0.127, 2.337, 5.89], [0.199, 2.13, 2.107], [-1.54, 1.775, 1.993], [0.065, -1.451, 1.618], [-0.331, 1.211, 0.124], [-0.452, -2.56, -0.222], [-0.023, -3.749, -2.332], [2.045, -1.551, -5.56], [1.189, -2.814, -6.471], [0.335, -1.328, -6.005], [0.951, -0.039, -4.23], [0.556, 1.138, -2.124]]}

Bonds of each atom but hydrogen, with their lengths:
C1: C2 1.332, H17 1.082, H18 1.081
C2: C1 1.332, C3 1.494, C5 1.496
C3: C2 1.494, F4 1.394, H19 1.089, H20 1.088
F4: C3 1.394
C5: C2 1.496, O6 1.423, H21 1.093, H22 1.092
O6: C5 1.423, C7 1.356
C7: O6 1.356, C8 1.339, H23 1.080
C8: C7 1.339, C9 1.468, H24 1.081
C9: C8 1.468, C10 1.404, C16 1.392
C10: C9 1.404, C11 1.382, H25 1.081
C11: C10 1.382, C12 1.398, H26 1.080
C12: C11 1.398, O13 1.360, C15 1.391
O13: C12 1.360, C14 1.414
C14: O13 1.414, H27 1.092, H28 1.084, H29 1.091
C15: C12 1.391, C16 1.394, H30 1.079
C16: C9 1.392, C15 1.394, H31 1.083

Double bonds: C1=C2, C7=C8
Aromatic bonds: C9:C10, C9:C16, C10:C11, C11:C12, C12:C15, C15:C16

Angles: C1–C2–C3 122°, C1–C2–C5 122°, C3–C2–C5 116°, C2–C3–F4 110°, C2–C5–O6 108°, C5–O6–C7 116°, O6–C7–C8 127°, C7–C8–C9 124°, C8–C9–C10 123°, C8–C9–C16 119°, C10–C9–C16 117°, C9–C10–C11 121°, C10–C11–C12 120°, C11–C12–O13 116°, C11–C12–C15 119°, O13–C12–C15 125°, C12–O13–C14 117°, C12–C15–C16 119°, C9–C16–C15 122°

## C=C/C=C(/OC)C(=O)OC(C)=O

{"atoms": ["C", "C", "C", "C", "O", "C", "C", "O", "O", "C", "C", "O", "H", "H", "H", "H", "H", "H", "H", "H", "H", "H"],
 "positions": [[-2.065, -3.418, -0.586], [-1.561, -2.177, -0.661], [-0.449, -1.766, 0.174], [0.147, -0.554, 0.21], [1.182, -0.219, 1.018], [1.671, -1.228, 1.881], [-0.272, 0.59, -0.647], [-1.007, 0.528, -1.588], [0.239, 1.776, -0.175], [0.534, 2.785, -1.081], [0.497, 4.109, -0.389], [0.819, 2.575, -2.217], [-1.656, -4.151, 0.096], [-2.892, -3.722, -1.208], [-1.975, -1.462, -1.354], [-0.075, -2.528, 0.846], [2.493, -0.776, 2.426], [0.899, -1.552, 2.581], [2.033, -2.088, 1.315], [0.836, 4.88, -1.071], [-0.521, 4.314, -0.065], [1.126, 4.079, 0.497]]}

Bonds of each atom but hydrogen, with their lengths:
C1: C2 1.342, H13 1.082, H14 1.079
C2: C1 1.342, C3 1.450, H15 1.078
C3: C2 1.450, C4 1.351, H16 1.083
C4: C3 1.351, O5 1.355, C7 1.490
O5: C4 1.355, C6 1.415
C6: O5 1.415, H17 1.085, H18 1.091, H19 1.091
C7: C4 1.490, O8 1.196, O9 1.375
O8: C7 1.196
O9: C7 1.375, C10 1.388
C10: O9 1.388, C11 1.494, O12 1.190
C11: C10 1.494, H20 1.084, H21 1.088, H22 1.087
O12: C10 1.190

Double bonds: C1=C2, C3=C4, C7=O8, C10=O12

Angles: C1–C2–C3 121°, C2–C3–C4 127°, C3–C4–O5 125°, C3–C4–C7 123°, O5–C4–C7 112°, C4–O5–C6 117°, C4–C7–O8 126°, C4–C7–O9 111°, O8–C7–O9 123°, C7–O9–C10 119°, O9–C10–C11 110°, O9–C10–O12 123°, C11–C10–O12 127°

## Nc1ccc([C@H]2CCC=C[C@H]2C=O)cc1

{"atoms": ["N", "C", "C", "C", "C", "C", "C", "C", "C", "C", "C", "C", "O", "C", "C", "H", "H", "H", "H", "H", "H", "H", "H", "H", "H", "H", "H", "H", "H", "H"],
 "positions": [[0.419, -3.902, 2.15], [0.508, -2.69, 1.46], [-0.408, -1.665, 1.695], [-0.357, -0.483, 0.966], [0.611, -0.283, -0.02], [0.7, 0.964, -0.874], [-0.034, 0.782, -2.211], [-1.535, 0.624, -2.008], [-2.081, 1.679, -1.093], [-1.315, 2.405, -0.276], [0.176, 2.245, -0.203], [0.718, 2.383, 1.202], [0.088, 2.773, 2.154], [1.525, -1.315, -0.242], [1.48, -2.5, 0.476], [1.291, -4.402, 2.217], [-0.026, -3.829, 3.05], [-1.17, -1.793, 2.454], [-1.086, 0.287, 1.177], [1.761, 1.119, -1.094], [0.155, 1.662, -2.833], [0.372, -0.084, -2.735], [-2.047, 0.666, -2.971], [-1.753, -0.364, -1.589], [-3.153, 1.835, -1.085], [-1.756, 3.143, 0.379], [0.638, 3.089, -0.737], [1.788, 2.122, 1.305], [2.294, -1.187, -0.994], [2.202, -3.281, 0.279]]}

Bonds of each atom but hydrogen, with their lengths:
N1: C2 1.397, H16 1.007, H17 1.007
C2: N1 1.397, C3 1.395, C15 1.396
C3: C2 1.395, C4 1.390, H18 1.083
C4: C3 1.390, C5 1.396, H19 1.081
C5: C4 1.396, C6 1.514, C14 1.396
C6: C5 1.514, C7 1.536, C11 1.538, H20 1.095
C7: C6 1.536, C8 1.523, H21 1.094, H22 1.091
C8: C7 1.523, C9 1.499, H23 1.091, H24 1.095
C9: C8 1.499, C10 1.335, H25 1.083
C10: C9 1.335, C11 1.501, H26 1.081
C11: C6 1.538, C10 1.501, C12 1.512, H27 1.100
C12: C11 1.512, O13 1.206, H28 1.106
O13: C12 1.206
C14: C5 1.396, C15 1.386, H29 1.083
C15: C2 1.396, C14 1.386, H30 1.082

Double bonds: C9=C10, C12=O13
Aromatic bonds: C2:C3, C2:C15, C3:C4, C4:C5, C5:C14, C14:C15

Angles: N1–C2–C3 121°, N1–C2–C15 121°, C3–C2–C15 118°, C2–C3–C4 121°, C3–C4–C5 121°, C4–C5–C6 124°, C4–C5–C14 117°, C6–C5–C14 119°, C5–C6–C7 111°, C5–C6–C11 115°, C7–C6–C11 108°, C6–C7–C8 112°, C7–C8–C9 112°, C8–C9–C10 123°, C9–C10–C11 123°, C6–C11–C10 114°, C6–C11–C12 111°, C10–C11–C12 113°, C11–C12–O13 125°, C5–C14–C15 122°, C2–C15–C14 120°